## Computed electron affinities of radicals (gas phase, 298.15 K, from a machine-learned potential, ±0.7 kcal/mol)

radical: anion, electron affinity (kcal/mol)
CC(F)(F)c1ccc(S(=O)(=O)NC2CCCCCC2)c([S])c1: CC(F)(F)c1ccc(S(=O)(=O)NC2CCCCCC2)c([S-])c1, 78.5
CC(F)(F)c1ccc(S(=O)(=O)[N]C2CCCCCC2)c(S)c1: CC(F)(F)c1ccc(S(=O)(=O)[N-]C2CCCCCC2)c(S)c1, 82.0